# Conformers of N#C[C@@H](CC(F)F)c1ccc(F)cc1, calculated (isolated molecules, atoms numbered as in the SMILES, hydrogens last, ±0.4 kJ/mol)

| conformer | shape | energy above the lowest (kJ/mol) |
| --- | --- | --- |
| 1 | C2-C3-C4-C5 -61°; C3-C4-C5-F6 -177°; C2-C3-C8-C9 151° | 0.0 |
| 2 | C2-C3-C4-C5 -178°; C3-C4-C5-F6 175°; C2-C3-C8-C9 138° | 0.4 |
| 3 | C2-C3-C4-C5 -169°; C3-C4-C5-F6 49°; C2-C3-C8-C9 137° | 7.1 |
| 4 | C2-C3-C4-C5 -79°; C3-C4-C5-F6 -61°; C2-C3-C8-C9 156° | 7.2 |
| 5 | C2-C3-C4-C5 -169°; C3-C4-C5-F6 170°; C2-C3-C8-C9 -51° | 11.1 |